Calculated heats of reaction (gas phase, 298.15 K, from a machine-learned potential, ±0.8 kcal/mol)

reaction	type	reaction enthalpy (kcal/mol)
O=C(OCO)C(O)c1cccc(Cl)c1 + hydrogen chloride, Cl → O=C(OCO)C(O)c1ccccc1 + chlorine, ClCl	reverse of the chlorination of the aromatic ring	29.3
toluene, Cc1ccccc1 + O=C(CO)OCO → O=C(OCO)C(O)c1ccccc1 + methane, C	reverse of the exchange of groups with methane	-4.5
O=C(O)C(O)c1ccccc1 + OCO → O=C(OCO)C(O)c1ccccc1 + water, O	reverse of the hydrolysis of the C(=O)-O bond	-3.6
O=C(OCO)C(O)c1ccccc1[N+](=O)[O-] + water, O → O=C(OCO)C(O)c1ccccc1 + nitric acid, O[N+](=O)[O-]	reverse of the nitration of the aromatic ring with nitric acid	27.4